Isomers (computed, gas phase, 298.15 K)

C7H7NO2 (±0.5 kcal/mol):

isomer	relative enthalpy (kcal/mol)
N#CCC1=C[C@@H]1CC(=O)O	0.0
O=[N+]([O-])C1C=CC=CC=C1	42.3
O=[N+]([O-])[C@@H]1[C@@H]2C=CC=C[C@@H]21	51.9
CC#C[C@@H]1C=C([N+](=O)[O-])C1	85.4

C12H12O4 (±0.7 kcal/mol):

isomer	relative enthalpy (kcal/mol)
O=C(O)CC(=O)/C=C(\O)Cc1ccccc1	0.0
CC(=O)OC/C=C/c1cccc(C(=O)O)c1	1.8
Cc1ccc(CC(=O)/C=C(\O)C(=O)O)cc1	3.2
CC(=O)OCC(=O)c1cccc(C(C)=O)c1	6.6
CC(=O)CC(=O)c1cccc(OC(C)=O)c1	8.2
O=C(/C=C\[C@@H](O)C(=O)O)Cc1ccccc1	14.4
CC(=O)O[C@@H](C=O)/C=C\Oc1ccccc1	37.2
O=C1OC[C@@H]([C@@H]2CO2)[C@@H]1Oc1ccccc1	48.8

C7H8N6O2 (±0.2 kcal/mol):

isomer	relative enthalpy (kcal/mol)
CC(=O)N/C(C#Cc1n[nH]c(N)n1)=N\O	0.0
CC(=O)N/C(C#Cc1n[nH]c(N)n1)=N/O	2.8